Conformers (computed, isolated molecules, atoms numbered as in the SMILES, hydrogens last, ±0.4 kJ/mol)

CO[C@H]1CC[C@]2(N)[C@H](NO)[C@@H](CCO)C[C@@]12C(C)=O

| conformer | shape | relative energy (kJ/mol) |
| --- | --- | --- |
| 1 | C1-O2-C3-C4 78°; C5-C6-N7-H28 -56°; C6-C8-N9-O10 65°; C8-N9-O10-H32 124°; C8-C11-C12-C13 47°; hydrogen bond N7-H···O2 2.04 Å; hydrogen bond N9-H···O19 2.01 Å; hydrogen bond O14-H···N7 1.93 Å | 0.00 |
| 2 | C1-O2-C3-C4 162°; C5-C6-N7-H28 -56°; C6-C8-N9-O10 -172°; C8-N9-O10-H32 -124°; C8-C11-C12-C13 46°; hydrogen bond N7-H···O2 2.05 Å; hydrogen bond N9-H···O19 2.03 Å; hydrogen bond O14-H···N7 1.93 Å | 1.26 |
| 3 | C1-O2-C3-C4 161°; C5-C6-N7-H28 -46°; C6-C8-N9-O10 86°; C8-N9-O10-H32 -132°; C8-C11-C12-C13 79°; hydrogen bond N7-H···O2 2.07 Å; hydrogen bond O14-H···N7 1.87 Å | 5.79 |
| 4 | C1-O2-C3-C4 160°; C5-C6-N7-H28 -41°; C6-C8-N9-O10 80°; C8-N9-O10-H32 52°; C8-C11-C12-C13 76°; hydrogen bond N7-H···O2 2.06 Å; hydrogen bond O14-H···N7 1.86 Å | 10.77 |
| 5 | C1-O2-C3-C4 77°; C5-C6-N7-H28 58°; C6-C8-N9-O10 63°; C8-N9-O10-H32 126°; C8-C11-C12-C13 -70°; hydrogen bond N7-H···O2 2.10 Å; hydrogen bond N9-H···O19 2.03 Å | 16.54 |

CO[C@H]1CC[C@@]2(N)[C@H](NO)[C@H](CCO)C[C@@]12C(C)=O

| conformer | shape | relative energy (kJ/mol) |
| --- | --- | --- |
| 1 | C1-O2-C3-C4 73°; C5-C6-N7-H28 167°; C6-C8-N9-O10 70°; C8-N9-O10-H32 123°; C8-C11-C12-C13 56°; hydrogen bond N7-H···O10 2.24 Å; hydrogen bond N9-H···O19 2.05 Å | 0.00 |
| 2 | C1-O2-C3-C4 68°; C5-C6-N7-H28 -175°; C6-C8-N9-O10 -65°; C8-N9-O10-H32 -126°; C8-C11-C12-C13 54°; hydrogen bond N7-H···O10 2.15 Å; hydrogen bond N7-H···O19 2.24 Å | 8.75 |
| 3 | C1-O2-C3-C4 136°; C5-C6-N7-H28 179°; C6-C8-N9-O10 -68°; C8-N9-O10-H32 48°; C8-C11-C12-C13 65°; hydrogen bond N7-H···O19 2.29 Å; hydrogen bond O10-H···O19 1.84 Å | 19.69 |
| 4 | C1-O2-C3-C4 70°; C5-C6-N7-H28 75°; C6-C8-N9-O10 90°; C8-N9-O10-H32 -131°; C8-C11-C12-C13 61°; hydrogen bond N9-H···O14 2.28 Å | 25.27 |
| 5 | C1-O2-C3-C4 69°; C5-C6-N7-H28 -50°; C6-C8-N9-O10 -58°; C8-N9-O10-H32 -127°; C8-C11-C12-C13 179°; hydrogen bond N7-H···O10 2.12 Å | 26.59 |

C=C([SiH3])CO/C=C/C(=O)O

| conformer | shape | relative energy (kJ/mol) |
| --- | --- | --- |
| 1 | C1-C2-C4-O5 -137°; C2-C4-O5-C6 -177°; C4-O5-C6-C7 -1°; C6-C7-C8-O9 -1°; C7-C8-O10-H20 -180° | 0.00 |
| 2 | C1-C2-C4-O5 144°; C2-C4-O5-C6 -74°; C4-O5-C6-C7 0°; C6-C7-C8-O9 0°; C7-C8-O10-H20 -180° | 0.09 |
| 3 | C1-C2-C4-O5 0°; C2-C4-O5-C6 180°; C4-O5-C6-C7 0°; C6-C7-C8-O9 0°; C7-C8-O10-H20 180° | 1.01 |
| 4 | C1-C2-C4-O5 -7°; C2-C4-O5-C6 -80°; C4-O5-C6-C7 4°; C6-C7-C8-O9 0°; C7-C8-O10-H20 180° | 2.10 |
| 5 | C1-C2-C4-O5 -6°; C2-C4-O5-C6 -80°; C4-O5-C6-C7 4°; C6-C7-C8-O9 180°; C7-C8-O10-H20 -180° | 3.56 |

C=C([SiH3])CO/C=C\C(=O)O

| conformer | shape | relative energy (kJ/mol) |
| --- | --- | --- |
| 1 | C1-C2-C4-O5 -133°; C2-C4-O5-C6 70°; C4-O5-C6-C7 -167°; C6-C7-C8-O9 180°; C7-C8-O10-H20 -1° | 0.00 |
| 2 | C1-C2-C4-O5 1°; C2-C4-O5-C6 -179°; C4-O5-C6-C7 -180°; C6-C7-C8-O9 0°; C7-C8-O10-H20 -180° | 0.37 |
| 3 | C1-C2-C4-O5 -5°; C2-C4-O5-C6 -79°; C4-O5-C6-C7 167°; C6-C7-C8-O9 -179°; C7-C8-O10-H20 2° | 0.95 |

Fc1nccc(C2CC2)n1

| conformer | shape | relative energy (kJ/mol) |
| --- | --- | --- |
| 1 | C5-C6-C7-C8 146° | 0.00 |
| 2 | C5-C6-C7-C8 -34° | 7.98 |

ClC/C=C/c1ccc(Cl)cc1

| conformer | shape | relative energy (kJ/mol) |
| --- | --- | --- |
| 1 | Cl1-C2-C3-C4 -116°; C3-C4-C5-C6 171° | 0.00 |
| 2 | Cl1-C2-C3-C4 -1°; C3-C4-C5-C6 13° | 3.28 |